Computed positions (Å), relaxed molecules. Atoms in the order of the SMILES, hydrogens last

| atom | x (Å) | y (Å) | z (Å) |
| --- | --- | --- | --- |
| C1 | -1.141 | -1.822 | 2.374 |
| C2 | -0.418 | -0.508 | 2.245 |
| O3 | 0.464 | -0.158 | 3.006 |
| N4 | -0.816 | 0.279 | 1.197 |
| C5 | -0.066 | 1.442 | 0.857 |
| S6 | 1.419 | 1.103 | -0.154 |
| C7 | 0.586 | 0.636 | -1.625 |
| O8 | -0.622 | 0.544 | -1.718 |
| C9 | 1.480 | 0.349 | -2.815 |
| O10 | 0.743 | -0.182 | -3.878 |
| H11 | -2.143 | -1.785 | 1.954 |
| H12 | -0.570 | -2.585 | 1.846 |
| H13 | -1.187 | -2.095 | 3.424 |
| H14 | -1.394 | -0.115 | 0.475 |
| H15 | -0.686 | 2.134 | 0.295 |
| H16 | 0.311 | 1.906 | 1.763 |
| H17 | 1.963 | 1.290 | -3.097 |
| H18 | 2.263 | -0.348 | -2.512 |
| H19 | -0.186 | -0.081 | -3.639 |

Bonds of each atom but hydrogen, with their lengths:
C1: C2 1.505, H11 1.087, H12 1.089, H13 1.086
C2: C1 1.505, O3 1.216, N4 1.370
O3: C2 1.216
N4: C2 1.370, C5 1.425, H14 1.005
C5: N4 1.425, S6 1.828, H15 1.086, H16 1.085
S6: C5 1.828, C7 1.754
C7: S6 1.754, O8 1.215, C9 1.516
O8: C7 1.215
C9: C7 1.516, O10 1.398, H17 1.095, H18 1.091
O10: C9 1.398, H19 0.965

Double bonds: C2=O3, C7=O8

SMILES: CC(=O)NCSC(=O)CO


| atom | x (Å) | y (Å) | z (Å) |
| --- | --- | --- | --- |
| C1 | 0.917 | -2.019 | 0.793 |
| O2 | -0.114 | -1.123 | 0.425 |
| O3 | 0.343 | -0.496 | -0.808 |
| C4 | 0.590 | 0.858 | -0.489 |
| C5 | -0.656 | 1.691 | -0.232 |
| N6 | -1.827 | 1.095 | -0.542 |
| O7 | -0.548 | 2.830 | 0.177 |
| H8 | 1.082 | -2.758 | 0.012 |
| H9 | 1.843 | -1.484 | 1.006 |
| H10 | 0.553 | -2.504 | 1.696 |
| H11 | 1.250 | 0.950 | 0.373 |
| H12 | 1.093 | 1.265 | -1.366 |
| H13 | -1.852 | 0.111 | -0.732 |
| H14 | -2.674 | 1.582 | -0.314 |

Bonds of each atom but hydrogen, with their lengths:
C1: O2 1.415, H8 1.088, H9 1.090, H10 1.088
O2: C1 1.415, O3 1.457
O3: O2 1.457, C4 1.413
C4: O3 1.413, C5 1.521, H11 1.090, H12 1.090
C5: C4 1.521, N6 1.350, O7 1.215
N6: C5 1.350, H13 1.002, H14 1.003
O7: C5 1.215

Double bond: C5=O7

SMILES: COOCC(N)=O


| atom | x (Å) | y (Å) | z (Å) |
| --- | --- | --- | --- |
| C1 | -2.322 | 2.152 | 1.155 |
| C2 | -1.216 | 1.869 | 0.195 |
| O3 | -1.189 | 2.165 | -0.971 |
| O4 | -0.208 | 1.196 | 0.804 |
| C5 | 0.799 | 0.669 | -0.067 |
| C6 | 1.952 | 0.275 | 0.840 |
| N7 | 3.080 | -0.172 | 0.027 |
| C8 | 0.257 | -0.497 | -0.879 |
| S9 | -0.757 | -1.606 | 0.134 |
| C10 | -0.840 | -2.912 | -1.093 |
| O11 | -2.120 | -1.018 | 0.200 |
| H12 | -3.018 | 2.855 | 0.710 |
| H13 | -2.823 | 1.206 | 1.355 |
| H14 | -1.928 | 2.538 | 2.091 |
| H15 | 1.116 | 1.452 | -0.759 |
| H16 | 2.175 | 1.124 | 1.492 |
| H17 | 1.635 | -0.552 | 1.477 |
| H18 | 3.547 | 0.620 | -0.395 |
| H19 | 3.765 | -0.640 | 0.603 |
| H20 | 1.097 | -1.065 | -1.277 |
| H21 | -0.396 | -0.156 | -1.682 |
| H22 | -1.222 | -2.496 | -2.023 |
| H23 | 0.148 | -3.348 | -1.230 |
| H24 | -1.531 | -3.658 | -0.706 |

Bonds of each atom but hydrogen, with their lengths:
C1: C2 1.492, H12 1.085, H13 1.089, H14 1.086
C2: C1 1.492, O3 1.203, O4 1.356
O3: C2 1.203
O4: C2 1.356, C5 1.432
C5: O4 1.432, C6 1.519, C8 1.521, H15 1.092
C6: C5 1.519, N7 1.461, H16 1.093, H17 1.091
N7: C6 1.461, H18 1.012, H19 1.010
C8: C5 1.521, S9 1.812, H20 1.089, H21 1.090
S9: C8 1.812, C10 1.794, O11 1.486
C10: S9 1.794, H22 1.088, H23 1.089, H24 1.088
O11: S9 1.486

Double bonds: C2=O3, S9=O11

C5 [C@@H]: H15, C6, C8 clockwise seen from O4

SMILES: CC(=O)O[C@@H](CN)C[S@](C)=O


| atom | x (Å) | y (Å) | z (Å) |
| --- | --- | --- | --- |
| C1 | 1.728 | 0.451 | -0.497 |
| N2 | 0.702 | -0.558 | -0.276 |
| C3 | 0.807 | -1.602 | -1.282 |
| C4 | -0.628 | 0.034 | -0.278 |
| C5 | -0.884 | 0.811 | 1.006 |
| N6 | -2.273 | 1.158 | 1.079 |
| O7 | -0.475 | 0.023 | 2.114 |
| H8 | 1.702 | 1.196 | 0.295 |
| H9 | 1.600 | 0.963 | -1.462 |
| H10 | 2.709 | -0.022 | -0.484 |
| H11 | 0.647 | -1.218 | -2.299 |
| H12 | 1.797 | -2.051 | -1.237 |
| H13 | 0.066 | -2.376 | -1.084 |
| H14 | -0.794 | 0.689 | -1.144 |
| H15 | -1.358 | -0.777 | -0.324 |
| H16 | -0.321 | 1.749 | 1.003 |
| H17 | -2.821 | 0.318 | 1.217 |
| H18 | -2.439 | 1.753 | 1.878 |
| H19 | 0.233 | -0.543 | 1.774 |

Bonds of each atom but hydrogen, with their lengths:
C1: N2 1.456, H8 1.088, H9 1.100, H10 1.089
N2: C1 1.456, C3 1.454, C4 1.456
C3: N2 1.454, H11 1.099, H12 1.088, H13 1.090
C4: N2 1.456, C5 1.522, H14 1.098, H15 1.092
C5: C4 1.522, N6 1.434, O7 1.420, H16 1.094
N6: C5 1.434, H17 1.012, H18 1.010
O7: C5 1.420, H19 0.968

C5 [C@@H]: H16, N6, O7 clockwise seen from C4

SMILES: CN(C)C[C@@H](N)O


| atom | x (Å) | y (Å) | z (Å) |
| --- | --- | --- | --- |
| C1 | -0.383 | 1.589 | -1.545 |
| C2 | -0.667 | 1.185 | -0.108 |
| C3 | -0.066 | -0.111 | 0.362 |
| C4 | -0.397 | -0.438 | 1.789 |
| C5 | 0.692 | -0.876 | -0.444 |
| C6 | 1.312 | -2.149 | -0.074 |
| O7 | 1.993 | -2.795 | -0.845 |
| H8 | -0.757 | 0.844 | -2.246 |
| H9 | -0.872 | 2.534 | -1.770 |
| H10 | 0.685 | 1.713 | -1.720 |
| H11 | -0.327 | 1.971 | 0.573 |
| H12 | -1.748 | 1.120 | 0.051 |
| H13 | -0.036 | 0.359 | 2.440 |
| H14 | 0.021 | -1.376 | 2.136 |
| H15 | -1.480 | -0.479 | 1.914 |
| H16 | 0.890 | -0.570 | -1.462 |
| H17 | 1.143 | -2.523 | 0.948 |

Bonds of each atom but hydrogen, with their lengths:
C1: C2 1.519, H8 1.089, H9 1.088, H10 1.089
C2: C1 1.519, C3 1.504, H11 1.094, H12 1.095
C3: C2 1.504, C4 1.501, C5 1.345
C4: C3 1.501, H13 1.091, H14 1.084, H15 1.091
C5: C3 1.345, C6 1.463, H16 1.081
C6: C5 1.463, O7 1.215, H17 1.101
O7: C6 1.215

Double bonds: C3=C5, C6=O7

C3=C5 E: C2 and C6 on opposite sides

SMILES: CC/C(C)=C/C=O


| atom | x (Å) | y (Å) | z (Å) |
| --- | --- | --- | --- |
| C1 | -2.475 | -1.441 | 0.557 |
| C2 | -2.302 | -0.463 | 1.444 |
| C3 | -0.952 | 0.043 | 1.875 |
| C4 | -0.730 | -0.238 | 3.331 |
| C5 | -0.530 | 0.690 | 4.262 |
| O6 | -0.839 | 1.440 | 1.662 |
| C7 | -0.833 | 1.807 | 0.289 |
| C8 | 0.376 | 1.303 | -0.432 |
| C9 | 0.302 | 0.499 | -1.500 |
| C10 | 1.421 | -0.036 | -2.255 |
| C11 | 1.349 | -0.913 | -3.309 |
| C12 | 2.621 | -1.267 | -3.829 |
| C13 | 3.641 | -0.649 | -3.165 |
| S14 | 3.064 | 0.361 | -1.908 |
| H15 | -3.461 | -1.794 | 0.289 |
| H16 | -1.626 | -1.922 | 0.085 |
| H17 | -3.151 | 0.020 | 1.912 |
| H18 | -0.186 | -0.486 | 1.293 |
| H19 | -0.759 | -1.288 | 3.597 |
| H20 | -0.505 | 1.738 | 4.006 |
| H21 | -0.383 | 0.410 | 5.296 |
| H22 | -1.738 | 1.451 | -0.213 |
| H23 | -0.850 | 2.896 | 0.295 |
| H24 | 1.340 | 1.605 | -0.035 |
| H25 | -0.677 | 0.195 | -1.858 |
| H26 | 0.409 | -1.287 | -3.687 |
| H27 | 2.772 | -1.944 | -4.656 |
| H28 | 4.699 | -0.731 | -3.347 |

Bonds of each atom but hydrogen, with their lengths:
C1: C2 1.332, H15 1.081, H16 1.084
C2: C1 1.332, C3 1.505, H17 1.083
C3: C2 1.505, C4 1.499, O6 1.418, H18 1.098
C4: C3 1.499, C5 1.330, H19 1.084
C5: C4 1.330, H20 1.079, H21 1.081
O6: C3 1.418, C7 1.421
C7: O6 1.421, C8 1.495, H22 1.094, H23 1.089
C8: C7 1.495, C9 1.339, H24 1.085
C9: C8 1.339, C10 1.452, H25 1.086
C10: C9 1.452, C11 1.373, S14 1.726
C11: C10 1.373, C12 1.419, H26 1.080
C12: C11 1.419, C13 1.365, H27 1.079
C13: C12 1.365, S14 1.713, H28 1.077
S14: C10 1.726, C13 1.713

Double bonds: C1=C2, C4=C5, C8=C9
Aromatic bonds: C10:C11, C10:S14, C11:C12, C12:C13, C13:S14

C8=C9 E: C7 and C10 on opposite sides

SMILES: C=CC(C=C)OC/C=C/c1cccs1